Calculated bonds broken and formed (gas phase, 298.15 K, bond dissociation enthalpies in kJ/mol, ±2 kJ/mol):

CC(=O)NC=CCCl + hydrogen fluoride, F -> CC(=O)NC=CF + chloromethane, CCl: ΔH 57.6 kJ/mol
  broken: C-C in CC(=O)NC=CCCl 421.9, F-H in hydrogen fluoride, F 570.3
  formed: C-F in CC(=O)NC=CF 519.8, C-H in chloromethane, CCl 414.8